**Geometry and vibrations of CN(C)c1nnc(NO)o1, C4H8N4O2, computed (gas phase, Å, at the energy minimum)**

Harmonic vibrations (cm^-1): 58, 91, 120, 161, 176, 204, 232, 296, 340, 359, 425, 460, 551, 617, 686, 736, 792, 895, 948, 986, 1003, 1038, 1087, 1091, 1133, 1182, 1237, 1284, 1371, 1384, 1436, 1452, 1470, 1491, 1499, 1504, 1512, 1525, 1630, 1693, 3007, 3018, 3111, 3112, 3164, 3165, 3531, 3827
Zero-point energy: 3.849 eV
Entropy at 298.15 K (vibrations below 60 cm^-1 counted as 60): 412.7 J/(mol K)
Rotational constants (GHz): 3.076, 0.848, 0.690

18
CN(C)c1nnc(NO)o1 C4H8N4O2
C 1.571 0.246 1.418
N 0.818 1.082 0.496
C 1.596 2.093 -0.201
C -0.130 0.479 -0.268
N -0.551 0.820 -1.444
N -1.574 -0.099 -1.754
C -1.663 -0.877 -0.739
N -2.605 -1.864 -0.500
O -1.947 -3.129 -0.342
O -0.784 -0.592 0.257
H 0.897 -0.411 1.957
H 2.073 0.894 2.132
H 2.322 -0.358 0.900
H 0.926 2.749 -0.747
H 2.148 2.667 0.539
H 2.299 1.645 -0.910
H -3.175 -1.948 -1.334
H -2.221 -3.396 0.539